**Calculated conformers (isolated molecules, atoms numbered as in the SMILES, hydrogens last, ±0.4 kJ/mol)**

CC(=O)C(=O)CC(=O)c1ccccc1

conformer	shape	energy above the lowest (kJ/mol)
1	C1-C2-C4-O5 -27°; C2-C4-C6-C7 -67°; C4-C6-C7-O8 -2°; C6-C7-C9-C10 -1°	0.0
2	C1-C2-C4-O5 6°; C2-C4-C6-C7 -136°; C4-C6-C7-O8 -115°; C6-C7-C9-C10 -168°	8.3
3	C1-C2-C4-O5 6°; C2-C4-C6-C7 -173°; C4-C6-C7-O8 -106°; C6-C7-C9-C10 3°	9.2

CC(=O)N[C@]1(C(=O)N[C@H]2CS2)CCCOC1

conformer	shape	energy above the lowest (kJ/mol)
1	C1-C2-N4-C5 -174°; C2-N4-C5-C6 176°; N4-C5-C6-O7 -28°; C5-C6-N8-C9 172°; C6-N8-C9-C10 174°; N4 on C5 equatorial; C6 on C5 axial; hydrogen bond N4-H···O7 2.08 Å; hydrogen bond N8-H···O15 1.91 Å	0.0
2	C1-C2-N4-C5 167°; C2-N4-C5-C6 61°; N4-C5-C6-O7 -153°; C5-C6-N8-C9 -168°; C6-N8-C9-C10 81°; N4 on C5 axial; C6 on C5 equatorial	7.9
3	C1-C2-N4-C5 -168°; C2-N4-C5-C6 -77°; N4-C5-C6-O7 -132°; C5-C6-N8-C9 176°; C6-N8-C9-C10 94°; N4 on C5 axial; C6 on C5 equatorial; hydrogen bond N8-H···O3 1.85 Å	16.7
4	C1-C2-N4-C5 -175°; C2-N4-C5-C6 174°; N4-C5-C6-O7 -19°; C5-C6-N8-C9 170°; C6-N8-C9-C10 173°; hydrogen bond N4-H···O7 2.05 Å; hydrogen bond N8-H···O15 1.94 Å	16.8
5	C1-C2-N4-C5 -178°; C2-N4-C5-C6 -75°; N4-C5-C6-O7 -113°; C5-C6-N8-C9 -177°; C6-N8-C9-C10 65°; N4 on C5 equatorial; C6 on C5 axial; hydrogen bond N8-H···O3 1.92 Å	18.3

CC(=O)N[C@]1(C(=O)N[C@@H]2CS2)CCCOC1

conformer	shape	energy above the lowest (kJ/mol)
1	C1-C2-N4-C5 162°; C2-N4-C5-C6 -52°; N4-C5-C6-O7 -37°; C5-C6-N8-C9 -180°; C6-N8-C9-C10 -67°; N4 on C5 equatorial; C6 on C5 axial; hydrogen bond N8-H···O15 2.00 Å	0.0
2	C1-C2-N4-C5 -168°; C2-N4-C5-C6 -59°; N4-C5-C6-O7 151°; C5-C6-N8-C9 168°; C6-N8-C9-C10 -80°; N4 on C5 axial; C6 on C5 equatorial	2.9
3	C1-C2-N4-C5 -179°; C2-N4-C5-C6 -73°; N4-C5-C6-O7 -110°; C5-C6-N8-C9 -177°; C6-N8-C9-C10 -84°; N4 on C5 equatorial; C6 on C5 axial; hydrogen bond N8-H···O3 1.92 Å	4.2
4	C1-C2-N4-C5 -178°; C2-N4-C5-C6 176°; N4-C5-C6-O7 -13°; C5-C6-N8-C9 -177°; C6-N8-C9-C10 -87°; hydrogen bond N4-H···O7 2.03 Å; hydrogen bond N8-H···O15 1.98 Å	9.2
5	C1-C2-N4-C5 -173°; C2-N4-C5-C6 -54°; N4-C5-C6-O7 141°; C5-C6-N8-C9 167°; C6-N8-C9-C10 -71°; N4 on C5 equatorial; C6 on C5 axial	19.1

C#Cc1cccc(CCC(F)(F)F)c1

conformer	shape	energy above the lowest (kJ/mol)
1	C6-C7-C8-C9 -89°; C7-C8-C9-C10 180°; C8-C9-C10-F11 180°	0.0
2	C6-C7-C8-C9 -105°; C7-C8-C9-C10 72°; C8-C9-C10-F11 174°	4.9

O=C1N[C@H](c2ccc(F)cc2)[C@@H]1[C@@H]1CO1

conformer	shape	energy above the lowest (kJ/mol)
1	N3-C4-C5-C6 -12°; C4-C12-C13-C14 157°	0.0
2	N3-C4-C5-C6 -4°; C4-C12-C13-C14 159°	0.1

O=C(O[C@]12CCCC[C@H]1CCOCC2)c1cccnn1

conformer	shape	energy above the lowest (kJ/mol)
1	O1-C2-O3-C4 5°; C2-O3-C4-C5 -176°; O1-C2-C15-C16 9°; O3 on C4 axial; C14 on C4 equatorial; C10 on C9 axial	0.0
2	O1-C2-O3-C4 3°; C2-O3-C4-C5 180°; O1-C2-C15-C16 3°; O3 on C4 axial; C14 on C4 equatorial; C10 on C9 axial	4.6
3	O1-C2-O3-C4 2°; C2-O3-C4-C5 -175°; O1-C2-C15-C16 178°; O3 on C4 axial; C14 on C4 equatorial; C10 on C9 axial	9.1
4	O1-C2-O3-C4 -1°; C2-O3-C4-C5 -57°; O1-C2-C15-C16 177°; O3 on C4 axial; C14 on C4 equatorial; C10 on C9 axial	13.1